Enthalpies of homolysis, calculated (gas phase, 298.15 K, machine-learned potential, ±0.5 kcal/mol)

C=CCNC=CB(O)O:

bond: radicals formed | enthalpy of homolysis (kcal/mol)
C-N: allyl radical, [CH2]C=C + [NH]C=CB(O)O | 60.9
C-H: C=C[CH]NC=CB(O)O + hydrogen atom, [H] | 77.1
N-H: C=CC[N]C=CB(O)O + hydrogen atom, [H] | 89.8
C-C: vinyl radical, [CH]=C + [CH2]NC=CB(O)O | 90.9
C-N: C=CC[NH] + [CH]=CB(O)O | 103.2
C-H: C=CCN[C]=CB(O)O + hydrogen atom, [H] | 106.7
C-H: C=[C]CNC=CB(O)O + hydrogen atom, [H] | 108.2
C-H: C=CCNC=[C]B(O)O + hydrogen atom, [H] | 110.1
C-H: [CH]=CCNC=CB(O)O + hydrogen atom, [H] | 111.6
O-H: C=CCNC=CB([O])O + hydrogen atom, [H] | 116.0
C-B: [CH]=CNCC=C + O[B]O | 122.4
B-O: C=CCNC=C[B]O + hydroxyl radical, [OH] | 149.1

C=CCNC=CBr:

C-N: allyl radical, [CH2]C=C + [NH]C=CBr | 57.5
C-H: C=C[CH]NC=CBr + hydrogen atom, [H] | 77.2
C-Br: [CH]=CNCC=C + bromine atom, [Br] | 83.3
N-H: C=CC[N]C=CBr + hydrogen atom, [H] | 86.9
C-C: vinyl radical, [CH]=C + [CH2]NC=CBr | 92.1
C-N: C=CC[NH] + [CH]=CBr | 101.1
C-H: C=CCN[C]=CBr + hydrogen atom, [H] | 105.3
C-H: C=[C]CNC=CBr + hydrogen atom, [H] | 108.2
C-H: [CH]=CCNC=CBr + hydrogen atom, [H] | 111.5
C-H: C=CCNC=[C]Br + hydrogen atom, [H] | 113.0

C=CCNC=CC:

C-N: allyl radical, [CH2]C=C + CC=C[NH] | 54.0
C-H: C=C[CH]NC=CC + hydrogen atom, [H] | 76.7
N-H: C=CC[N]C=CC + hydrogen atom, [H] | 83.3
C-H: [CH2]C=CNCC=C + hydrogen atom, [H] | 83.7
C-C: vinyl radical, [CH]=C + [CH2]NC=CC | 91.6
C-N: C=CC[NH] + [CH]=CC | 99.0
C-C: [CH]=CNCC=C + methyl radical, [CH3] | 101.4
C-H: C=CCN[C]=CC + hydrogen atom, [H] | 107.0
C-H: C=[C]CNC=CC + hydrogen atom, [H] | 108.0
C-H: C=CCNC=[C]C + hydrogen atom, [H] | 109.4
C-H: [CH]=CCNC=CC + hydrogen atom, [H] | 111.3

C=CCNC=CC#CC:

C-N: allyl radical, [CH2]C=C + CC#CC=C[NH] | 53.7
C-H: C=C[CH]NC=CC#CC + hydrogen atom, [H] | 76.4
N-H: C=CC[N]C=CC#CC + hydrogen atom, [H] | 83.0
C-H: [CH2]C#CC=CNCC=C + hydrogen atom, [H] | 86.6
C-C: vinyl radical, [CH]=C + [CH2]NC=CC#CC | 91.3
C-H: C=CCNC=[C]C#CC + hydrogen atom, [H] | 104.8
C-N: C=CC[NH] + [CH]=CC#CC | 105.1
C-H: C=[C]CNC=CC#CC + hydrogen atom, [H] | 108.0
C-H: C=CCN[C]=CC#CC + hydrogen atom, [H] | 108.9
C-C: [C]#CC=CNCC=C + methyl radical, [CH3] | 109.2
C-H: [CH]=CCNC=CC#CC + hydrogen atom, [H] | 112.1
C-C: [CH]=CNCC=C + [C]#CC | 141.8

C=CCNC=CC(=C)C:

C-N: allyl radical, [CH2]C=C + C=C(C)C=C[NH] | 51.2
C-H: C=C[CH]NC=CC(=C)C + hydrogen atom, [H] | 78.1
N-H: C=CC[N]C=CC(=C)C + hydrogen atom, [H] | 80.4
C-C: C=[C]C=CNCC=C + methyl radical, [CH3] | 90.3
C-H: [CH2]C(=C)C=CNCC=C + hydrogen atom, [H] | 90.7
C-C: vinyl radical, [CH]=C + [CH2]NC=CC(=C)C | 91.0
C-N: C=CC[NH] + [CH]=CC(=C)C | 100.5
C-H: C=CCN[C]=CC(=C)C + hydrogen atom, [H] | 106.3
C-H: C=CCNC=[C]C(=C)C + hydrogen atom, [H] | 107.5
C-H: C=[C]CNC=CC(=C)C + hydrogen atom, [H] | 108.3
C-H: [CH]=C(C)C=CNCC=C + hydrogen atom, [H] | 110.8
C-H: [CH]=CCNC=CC(=C)C + hydrogen atom, [H] | 111.4
C-C: [CH]=CNCC=C + C=[C]C | 114.8

C=CCNC=CC(=O)O:

C-N: allyl radical, [CH2]C=C + [NH]C=CC(=O)O | 64.3
C-H: C=C[CH]NC=CC(=O)O + hydrogen atom, [H] | 77.2
C-C: vinyl radical, [CH]=C + [CH2]NC=CC(=O)O | 91.2
N-H: C=CC[N]C=CC(=O)O + hydrogen atom, [H] | 93.7
C-H: C=[C]CNC=CC(=O)O + hydrogen atom, [H] | 108.8
C-H: C=CCN[C]=CC(=O)O + hydrogen atom, [H] | 109.6
C-N: C=CC[NH] + [CH]=CC(=O)O | 110.4
O-H: C=CCNC=CC([O])=O + hydrogen atom, [H] | 110.7
C-O: C=CCNC=C[C]=O + hydroxyl radical, [OH] | 110.8
C-H: [CH]=CCNC=CC(=O)O + hydrogen atom, [H] | 112.5
C-C: [CH]=CNCC=C + O=[C]O | 114.6
C-H: C=CCNC=[C]C(=O)O + hydrogen atom, [H] | 117.0